# Bond dissociation enthalpy by substituent (calculated, gas phase, 298.15 K, machine-learned potential, ±0.4 kcal/mol)

| substituent | molecule | product | bond dissociation enthalpy (kcal/mol) |
| --- | --- | --- | --- |
| amino | NCPS | N[CH]PS + [H] | 86.4 |
| propynyl | CC#CCPS | CC#C[CH]PS + [H] | 87.4 |
| dihydroxyboryl | OB(O)CPS | OB(O)[CH]PS + [H] | 92.0 |
| allyl | C=CCCPS | C=CC[CH]PS + [H] | 96.6 |
| ethyl | CCCPS | CC[CH]PS + [H] | 97.0 |
| H | CPS | [CH2]PS + [H] | 97.7 |